Isomers of C13H27N4O4PS, computed (gas phase, 298.15 K, ±0.014 eV)

isomer	enthalpy above the lowest of these (eV)
CO[C@]1(P(C)C)N(C(N)=O)[C@@]2(N)CC[C@H]2C[C@]1(CN)S(C)(=O)=O	0.000
CO[C@]1(P(C)C)N(C(N)=O)[C@]2(N)CC[C@@H]2C[C@@]1(CN)S(C)(=O)=O	0.117
CO[C@]1(P(C)C)N(C(N)=O)[C@]2(N)CC[C@@H]2C[C@]1(CN)S(C)(=O)=O	0.148